Geometry and vibrations of O=C(O[C@@H]1[C@H](C#Cc2nncs2)CCC[C@@H]1C(=O)O)c1cn[nH]c1, C15H14N4O4S, computed (gas phase, Å, at the energy minimum)

Frequencies (harmonic, cm-1): 15, 21, 27, 32, 38, 44, 67, 86, 102, 113, 133, 162, 184, 193, 210, 262, 288, 292, 327, 336, 365, 398, 426, 450, 474, 501, 506, 558, 560, 569, 573, 625, 630, 634, 654, 663, 682, 688, 732, 769, 775, 824, 825, 834, 844, 857, 903, 909, 913, 916, 937, 946, 975, 983, 1011, 1042, 1049, 1051, 1066, 1098, 1128, 1152, 1160, 1166, 1176, 1189, 1225, 1232, 1246, 1259, 1272, 1292, 1308, 1330, 1336, 1343, 1355, 1376, 1388, 1389, 1399, 1417, 1424, 1428, 1437, 1482, 1492, 1495, 1506, 1507, 1604, 1791, 1817, 2308, 3017, 3022, 3025, 3051, 3052, 3088, 3104, 3119, 3122, 3242, 3268, 3279, 3682, 3768
Zero-point energy: 179.3 kcal/mol
Entropy at 298.15 K (vibrations below 60 cm^-1 counted as 60): 641.8 J/(mol K)
Rotational constants (GHz): 0.316, 0.156, 0.124

38
C15H14N4O4S
O -0.0839 -1.8367 1.2402
C -0.7420 -1.1499 0.5027
O -0.2436 -0.4521 -0.5486
C 1.1693 -0.5494 -0.7730
C 1.8351 0.7406 -0.2692
C 1.5651 0.9004 1.1554
C 1.2367 1.0031 2.3126
C 0.7826 0.9775 3.6538
N 0.8882 1.9720 4.4982
N 0.3494 1.6763 5.7157
C -0.1464 0.4729 5.7556
S -0.0019 -0.4211 4.3028
C 1.3558 1.9619 -1.0646
C 1.5835 1.7641 -2.5570
C 0.8990 0.4995 -3.0624
C 1.3842 -0.7167 -2.2705
C 0.7780 -2.0198 -2.7384
O 0.3836 -2.9029 -2.0255
O 0.7537 -2.1082 -4.0849
C -2.1810 -0.9401 0.6328
C -3.0262 -1.5018 1.6147
N -4.2779 -1.0971 1.4685
N -4.2393 -0.2784 0.3957
C -3.0122 -0.1510 -0.1367
H 1.5442 -1.4119 -0.2274
H 2.9135 0.6228 -0.4181
H -0.6138 0.0711 6.6400
H 1.8754 2.8482 -0.7026
H 0.2928 2.1059 -0.8634
H 1.2149 2.6306 -3.1059
H 2.6574 1.6971 -2.7566
H 1.0996 0.3490 -4.1208
H -0.1828 0.5915 -2.9446
H 2.4635 -0.8181 -2.4346
H 0.3855 -2.9776 -4.2881
H -2.7579 -2.1775 2.4075
H -5.0884 0.1592 0.0902
H -2.8134 0.4667 -0.9935